## Calculated bond strengths (isolated molecules, 298.15 K, some bonds left out, ±0.02 eV)

### CC(C)C1CCNCN1

bond: radicals formed | bond dissociation enthalpy (eV)
C-C: [CH3] + C[CH]C1CCNCN1 | 3.811
C-C: C[CH]C + [CH]1CCNCN1 | 3.505
C-H: [CH2]C(C)C1CCNCN1 + [H] | 4.392
C-H: C[C](C)C1CCNCN1 + [H] | 4.216
C-H: CC(C)[C]1CCNCN1 + [H] | 3.974
C-H: CC(C)C1[CH]CNCN1 + [H] | 4.347
C-H: CC(C)C1C[CH]NCN1 + [H] | 3.986
N-H: CC(C)C1CC[N]CN1 + [H] | 4.156
N-H: CC(C)C1CCNC[N]1 + [H] | 4.126

### ClC1NCCCCN1

C-Cl: [Cl] + [CH]1NCCCCN1 | 3.576
C-H: Cl[C]1NCCCCN1 + [H] | 3.905
N-H: ClC1[N]CCCCN1 + [H] | 4.256
C-H: ClC1N[CH]CCCN1 + [H] | 4.033
C-H: ClC1NC[CH]CCN1 + [H] | 4.223

### CC(C)(C)CO[SiH3]

C-C: [CH3] + C[C](C)CO[SiH3] | 3.853
C-C: C[C](C)C + [CH2]O[SiH3] | 3.723
C-O: [CH2]C(C)(C)C + [O][SiH3] | 4.247
O-Si: CC(C)(C)C[O] + [SiH3] | 4.849
C-H: [CH2]C(C)(C)CO[SiH3] + [H] | 4.441
C-H: CC(C)(C)[CH]O[SiH3] + [H] | 4.185
Si-H: CC(C)(C)CO[SiH2] + [H] | 4.019